**Computed reaction thermochemistry (gas phase, 298.15 K, ±3 kJ/mol)**

reaction	type	reaction enthalpy (kJ/mol)
O=C(O)COC(=O)CC(=O)OO + C → CC(=O)OCC(=O)O + CC(=O)OO	exchange of groups with methane	-10.5